Isomers (computed, isolated molecules, 298.15 K):

**C14H15NO3 (±0.3 kcal/mol)**

| isomer | enthalpy above the lowest of these (kcal/mol) |
| --- | --- |
| CC(=O)C/C(=C\c1ccc([N+](=O)[O-])cc1)C1CC1 | 0.0 |
| CC(=O)C/C(=C/c1ccc([N+](=O)[O-])cc1)C1CC1 | 0.9 |

**C13H16O2 (±0.7 kcal/mol)**

| isomer | enthalpy above the lowest of these (kcal/mol) |
| --- | --- |
| CC(=O)C/C=C(\O)Cc1ccc(C)cc1 | 0.0 |
| C=CCC(=O)C[C@H](O)c1ccc(C)cc1 | 9.3 |
| COc1ccc(/C(C)=C\CC(C)=O)cc1 | 15.8 |
| C=C(C)/C=C(\O)Cc1ccc(OC)cc1 | 24.8 |
| O/C(=C\C1CCC1)COc1ccccc1 | 35.5 |
| CC#CCC(OC)(OC)c1ccccc1 | 48.6 |
| C#CCC(Cc1ccccc1)(OC)OC | 51.6 |
| C#CCCC(OC)(OC)c1ccccc1 | 51.9 |